Calculated positions (nm), a relaxed molecule. Atoms in no particular order

Positions:
H1 0.0154 -0.0237 0.3022
O2 0.0643 0.2274 0.2865
O3 -0.2541 -0.0871 0.2746
O4 -0.2237 0.1291 0.2245
H5 -0.0760 0.0958 -0.2776
H6 -0.0360 -0.1230 0.1661
H7 0.2081 -0.2932 -0.1699
H8 -0.0571 0.1616 -0.0540
H9 0.0610 0.3211 0.3095
H10 0.1283 -0.1480 0.0106
C11 0.1114 -0.1815 -0.3243
C12 -0.0375 -0.0221 0.2068
Cl13 0.1673 -0.2855 -0.4512
C14 0.1006 -0.1246 -0.0911
O15 0.0001 0.3131 0.0894
N16 -0.0305 0.0697 -0.0214
C17 0.1460 -0.2080 -0.1930
C18 0.0295 0.0745 0.1093
C19 0.0263 0.2183 0.1580
H20 -0.3425 -0.0527 0.2930
H21 0.0051 -0.0518 -0.4579
C22 0.0314 -0.0719 -0.3552
C23 0.0202 -0.0141 -0.1199
C24 -0.1800 0.0174 0.2342
H25 0.1360 0.0486 0.1045
C26 -0.0136 0.0106 -0.2537

SMILES: O=C(O)C[C@@H](Nc1ccc(Cl)cc1)C(=O)O